## Computed heats of reaction (gas phase, 298.15 K, ±0.6 kcal/mol)

| reaction | type | reaction enthalpy (kcal/mol) | Gibbs energy of reaction (kcal/mol) |
| --- | --- | --- | --- |
| CCN1CCN(C2CC2)CC1 + ClCl = CCN1CCN(C2CC2Cl)CC1 + Cl | chlorination of a saturated carbon | -28.4 | -27.9 |
| CCN1CCN(C2CC2)CC1 + [H][H] = CCN1CCN(C(C)C)CC1 | opening of the three-membered ring with hydrogen | -35.0 | -27.1 |
| CCN1CCN(C2CC2)CC1 + C = CC + CN1CCN(C2CC2)CC1 | exchange of groups with methane | 3.4 | 2.7 |
| CCN1CCN(C2CC2)CC1 + ClCl = ClCCN1CCN(C2CC2)CC1 + Cl | chlorination of a saturated carbon | -28.1 | -27.7 |
| c1nc2nnncc2o1 + O[N+](=O)[O-] = O=[N+]([O-])c1nc2nnncc2o1 + O | nitration of the aromatic ring with nitric acid | -14.5 | -13.3 |
| c1nc2nnncc2o1 + ClCl = Clc1nc2nnncc2o1 + Cl | chlorination of the aromatic ring | -25.4 | -24.9 |
| c1nc2nnncc2o1 + O[N+](=O)[O-] = O=[N+]([O-])c1nnnc2ncoc12 + O | nitration of the aromatic ring with nitric acid | -19.8 | -18.6 |
| c1nc2nnncc2o1 + ClCl = Clc1nnnc2ncoc12 + Cl | chlorination of the aromatic ring | -27.6 | -27.2 |
| OCC1NC1C(F)F + ClCl = OCC1NC1(Cl)C(F)F + Cl | chlorination of a saturated carbon | -26.6 | -26.0 |
| OCC1NC1C(F)F + C = CC1NC1CO + FCF | exchange of groups with methane | 7.1 | 5.4 |
| OCC1NC1C(F)F + C = CC1NC1C(F)F + CO | exchange of groups with methane | 6.8 | 4.3 |
| OCC1NC1C(F)F = O=CC1NC1C(F)F + [H][H] | loss of hydrogen from the alcohol | 18.0 | 8.8 |